# Effects of one substituent (calculated, gas phase, 298.15 K, ±2 kJ/mol)

## Bond dissociation enthalpy

substituent	molecule	product	bond dissociation enthalpy (kJ/mol)
acetamido	CC(=O)NCCCCN	CC(=O)N[CH]CCCN + [H]	379.3
acetyl	CC(=O)CCCCN	CC(=O)[CH]CCCN + [H]	384.3
methoxycarbonyl	COC(=O)CCCCN	COC(=O)[CH]CCCN + [H]	385.8
cyano	N#CCCCCN	N#C[CH]CCCN + [H]	388.3
hydroxy	NCCCCO	NCCC[CH]O + [H]	389.3
carboxy	NCCCCC(=O)O	NCCC[CH]C(=O)O + [H]	395.1
methoxy	COCCCCN	CO[CH]CCCN + [H]	396.0
chloro	NCCCCCl	NCCC[CH]Cl + [H]	408.6
acetoxy	CC(=O)OCCCCN	CC(=O)O[CH]CCCN + [H]	410.0
cyclobutyl	NCCCCC1CCC1	NCCC[CH]C1CCC1 + [H]	411.3
fluoro	NCCCCF	NCCC[CH]F + [H]	414.8
benzyl	NCCCCCc1ccccc1	NCCC[CH]Cc1ccccc1 + [H]	416.3

substituent	molecule	product	bond dissociation enthalpy (kJ/mol)
4-aminophenyl	Nc1ccc(NC(=S)NC2CCC2)cc1	[NH]c1ccc(N)cc1 + S=[C]NC1CCC1	313.6
4-methoxyphenyl	COc1ccc(NC(=S)NC2CCC2)cc1	COc1ccc([NH])cc1 + S=[C]NC1CCC1	317.3
chloro	S=C(NCl)NC1CCC1	S=[C]NC1CCC1 + [NH]Cl	329.1
oxiranyl	S=C(NC1CCC1)NC1CO1	S=[C]NC1CCC1 + [NH]C1CO1	366.6
tert-butyl	CC(C)(C)NC(=S)NC1CCC1	CC(C)(C)[NH] + S=[C]NC1CCC1	367.0
chloromethyl	S=C(NCCl)NC1CCC1	S=[C]NC1CCC1 + [NH]CCl	376.4
H	NC(=S)NC1CCC1	[NH2] + S=[C]NC1CCC1	385.0
trimethylsilyl	C[Si](C)(C)NC(=S)NC1CCC1	C[Si](C)(C)[NH] + S=[C]NC1CCC1	418.3

## Deprotonation enthalpy

substituent	molecule	product	deprotonation enthalpy (kJ/mol)
cyano	N#CCOC(=O)C(N)C#N	N#CCOC(=O)C([NH-])C#N	1509.0
formyl	N#CCOC(=O)C(N)C=O	N#CCOC(=O)C([NH-])C=O	1533.6
hydroxy	N#CCOC(=O)C(N)O	N#CCOC(=O)C([NH-])O	1536.0
hydroxymethyl	N#CCOC(=O)C(N)CO	N#CCOC(=O)C([NH-])CO	1537.0
methoxy	COC(N)C(=O)OCC#N	COC([NH-])C(=O)OCC#N	1543.6
ethynyl	C#CC(N)C(=O)OCC#N	C#CC([NH-])C(=O)OCC#N	1552.3
dimethylamino	CN(C)C(N)C(=O)OCC#N	CN(C)C([NH-])C(=O)OCC#N	1559.6
benzyl	N#CCOC(=O)C(N)Cc1ccccc1	N#CCOC(=O)C([NH-])Cc1ccccc1	1562.9
vinyl	C=CC(N)C(=O)OCC#N	C=CC([NH-])C(=O)OCC#N	1567.8
tert-butyl	CC(C)(C)C(N)C(=O)OCC#N	CC(C)(C)C([NH-])C(=O)OCC#N	1569.6
isopropyl	CC(C)C(N)C(=O)OCC#N	CC(C)C([NH-])C(=O)OCC#N	1571.6
methyl	CC(N)C(=O)OCC#N	CC([NH-])C(=O)OCC#N	1577.9